## Computed geometry of CC[C@@H](O)/C=C\C(=O)C(C)=O, C8H12O3 (isolated molecules, Å, at the energy minimum)

23
CC[C@@H](O)/C=C\C(=O)C(C)=O
C -1.2087 -1.6494 -3.1224
C -1.7740 -0.7813 -2.0105
C -0.6966 -0.2445 -1.0890
O 0.1379 0.6103 -1.8542
C -1.3029 0.4978 0.0788
C -0.6547 0.9182 1.1776
C 0.7800 0.7160 1.4026
O 1.5912 0.4060 0.5440
C 1.2899 0.9324 2.8382
C 2.7424 0.6511 3.0707
O 0.5263 1.3174 3.6938
H -0.4797 -1.0925 -3.7059
H -0.7118 -2.5283 -2.7101
H -1.9963 -1.9928 -3.7905
H -2.4891 -1.3499 -1.4113
H -2.3122 0.0721 -2.4297
H -0.1038 -1.0807 -0.6993
H 0.9233 0.7546 -1.3143
H -2.3667 0.7043 0.0188
H -1.1899 1.4087 1.9771
H 2.9604 -0.3875 2.8252
H 2.9865 0.8569 4.1073
H 3.3486 1.2611 2.4033

Rotational constants (GHz): 2.839, 0.485, 0.442